Geometry (computed, gas phase, Å, at the energy minimum):

CN(C)[C@H]1CC[C@H]2CC[C@H]2O1, C9H17NO:

Rotational constants (GHz): 2.032, 0.798, 0.705

28
C9H17NO
C 0.7092 2.6457 0.0007
N 0.0255 1.9138 1.0571
C 0.8317 1.8996 2.2679
C -0.3971 0.5975 0.6872
C -1.3893 0.5676 -0.4613
C -1.9082 -0.8569 -0.6413
C -0.7725 -1.8623 -0.6660
C 0.2236 -1.9299 -1.8488
C 1.3408 -2.2079 -0.8147
C 0.4378 -1.5858 0.2576
O 0.7388 -0.2041 0.3324
H 0.9165 3.6526 0.3597
H 1.6562 2.1784 -0.2928
H 0.0729 2.7302 -0.8761
H 0.2940 1.3735 3.0555
H 0.9996 2.9250 2.5941
H 1.8034 1.4138 2.1238
H -0.8646 0.1523 1.5769
H -0.8876 0.9029 -1.3692
H -2.2085 1.2554 -0.2518
H -2.5735 -1.0939 0.1937
H -2.5047 -0.9381 -1.5522
H -1.1443 -2.8674 -0.4607
H 0.0366 -2.6811 -2.6125
H 0.3568 -0.9587 -2.3215
H 2.3055 -1.7261 -0.9519
H 1.4773 -3.2752 -0.6478
H 0.4241 -2.0207 1.2618

CN(C)[C@H]1CC[C@H]2CC[C@@H]2O1, C9H17NO:

Rotational constants (GHz): 1.976, 0.848, 0.705

28
C9H17NO
C -1.8761 -1.7079 1.1432
N -1.4431 -0.8760 0.0290
C -2.3583 -1.0407 -1.0865
C -0.0622 -1.1903 -0.3187
C 0.4191 -0.4505 -1.5815
C 0.5601 1.0759 -1.4206
C 1.4560 1.1998 -0.2106
C 1.7709 2.3357 0.7924
C 1.8130 1.2159 1.8878
C 0.8492 0.4710 0.9643
O 0.7719 -0.9286 0.8114
H -1.9107 -2.7741 0.8695
H -1.1919 -1.5908 1.9774
H -2.8722 -1.3997 1.4544
H -2.2827 -2.0352 -1.5541
H -2.1891 -0.2840 -1.8482
H -3.3758 -0.9214 -0.7193
H 0.0491 -2.2721 -0.4897
H -0.2235 -0.7139 -2.4192
H 1.4052 -0.8604 -1.8095
H -0.4113 1.5367 -1.2295
H 0.9724 1.5118 -2.3317
H 2.4108 0.7105 -0.4294
H 2.6725 2.9196 0.6324
H 0.9225 3.0007 0.9473
H 2.7948 0.7456 1.9078
H 1.4863 1.4555 2.8962
H -0.1569 0.8668 1.1352

CN(C)[C@H]1CC[C@@H]2CC[C@H]2O1, C9H17NO:

Rotational constants (GHz): 2.217, 0.733, 0.634

28
C9H17NO
C -1.0055 -0.0625 -2.6804
N -1.2704 0.9245 -1.6423
C -0.8216 2.2383 -2.0809
C -0.7391 0.5892 -0.3569
C -1.4552 -0.6158 0.2787
C -0.9064 -1.0139 1.6643
C 0.5777 -1.1553 1.4350
C 1.8076 -1.1459 2.3745
C 2.5397 -0.3429 1.2475
C 1.1365 0.1214 0.8508
O 0.6963 0.4139 -0.4459
H 0.0612 -0.1439 -2.9162
H -1.3727 -1.0410 -2.3845
H -1.5396 0.2354 -3.5812
H -1.0478 2.9750 -1.3117
H 0.2541 2.2676 -2.2882
H -1.3589 2.5132 -2.9873
H -0.9107 1.4579 0.2930
H -1.3601 -1.4780 -0.3825
H -2.5127 -0.3573 0.3301
H -1.3979 -1.9216 2.0160
H -1.1016 -0.2247 2.3953
H 0.7537 -1.9409 0.6935
H 1.6492 -0.5275 3.2570
H 2.2294 -2.1025 2.6683
H 3.2745 0.4068 1.5279
H 2.9561 -1.0232 0.5068
H 0.8643 0.9537 1.5193